Distorted molecules, calculated forces (eV/Å, ±0.009) and positions (Å). Atoms in the order of the SMILES, hydrogens last

COC(=O)/C=C/C=C\c1ccc(C#N)cc1

Energy above the relaxed shape: 7.82 eV

27
forces, positions
C -9.58 -2.91 8.17 2.42 -2.33 4.31
O 3.55 -0.93 -0.18 1.37 -1.34 4.11
C -4.68 1.21 -2.21 1.33 -1.17 2.80
O 0.34 1.47 2.10 1.70 -1.90 1.87
C 2.47 -3.27 -4.19 0.30 0.01 2.68
C 0.26 0.03 -3.67 -0.21 0.31 1.49
C 2.68 -4.66 4.81 -1.01 1.54 1.14
C -4.37 2.93 -8.03 -1.52 1.77 0.02
C 2.64 -0.40 6.55 -1.19 1.27 -1.44
C 1.68 2.06 4.68 -2.20 0.98 -2.33
C 2.95 -4.63 -11.48 -1.92 0.60 -3.47
C -10.08 -2.09 -9.48 -0.44 0.25 -3.83
C -4.28 8.13 21.13 -0.12 -0.30 -5.31
N 3.44 -6.70 -17.43 0.07 -0.67 -6.26
C 12.85 0.88 7.60 0.38 0.49 -2.97
C -1.44 -0.37 -4.33 0.12 0.92 -1.58
H -0.01 -0.21 1.21 2.00 -3.23 3.82
H 9.30 2.26 -5.32 3.20 -2.30 3.86
H -0.60 -0.16 -2.76 2.60 -2.39 5.48
H -0.68 2.33 3.60 0.10 0.49 3.52
H 0.03 1.34 2.31 -0.03 -0.39 0.56
H -0.78 1.56 1.65 -1.46 1.90 1.99
H 1.35 -0.96 0.32 -2.38 2.53 -0.05
H -5.06 1.72 1.08 -3.02 1.48 -2.12
H 1.21 0.43 2.22 -2.63 0.45 -4.39
H -3.60 0.56 1.04 1.62 0.28 -3.27
H 0.42 0.38 0.65 0.92 0.98 -0.90

CC#C[C@@H](CC=O)Cc1ccc(Cl)cc1

Energy above the relaxed shape: 1.09 eV

28
forces, positions
C 0.02 -0.01 0.03 -1.23 2.34 3.18
C 0.00 0.01 0.01 -0.44 1.31 2.52
C -0.01 0.00 0.00 0.22 0.46 1.98
C -0.09 0.07 -0.22 1.01 -0.57 1.29
C 0.00 0.01 0.01 0.15 -1.81 1.07
C 0.00 -0.02 -0.01 0.90 -3.02 0.59
O -0.01 -0.01 0.01 2.10 -3.08 0.47
C -0.65 -0.95 -1.44 1.63 -0.03 -0.02
C 1.74 9.73 10.56 0.61 0.09 -1.23
C -0.60 -6.63 -6.49 0.46 -0.74 -2.13
C -1.05 0.41 -0.94 -0.48 -0.56 -3.13
C 0.33 -0.98 -0.45 -1.27 0.58 -3.12
Cl -0.02 0.02 0.01 -2.44 0.82 -4.37
C 0.37 0.56 0.93 -1.12 1.54 -2.13
C -0.14 -1.88 -1.74 -0.17 1.35 -1.13
H -0.01 0.02 -0.01 -1.14 3.29 2.66
H -0.01 0.00 0.00 -2.28 2.07 3.21
H -0.01 0.00 -0.02 -0.90 2.49 4.21
H 0.01 0.01 0.00 1.85 -0.85 1.94
H -0.01 -0.01 0.00 -0.34 -2.10 2.01
H 0.01 0.00 0.02 -0.66 -1.61 0.37
H 0.01 0.02 0.01 0.27 -3.89 0.34
H 0.19 -0.03 0.20 2.38 -0.74 -0.35
H -0.24 0.11 -0.32 2.15 0.91 0.22
H -0.04 -0.14 -0.16 1.09 -1.62 -2.14
H -0.03 0.03 -0.01 -0.60 -1.29 -3.92
H -0.05 0.03 -0.03 -1.74 2.43 -2.15
H 0.27 -0.33 0.06 -0.05 2.09 -0.36

CN(C)[C@@H]1C(=O)OC[C@H]1c1ccc(Cl)cc1

Energy above the relaxed shape: 0.68 eV

30
forces, positions
C -0.03 0.00 0.01 0.53 2.81 1.11
N 0.02 0.01 0.02 0.40 1.37 1.27
C -0.03 -0.01 0.00 0.48 1.01 2.68
C -0.03 0.00 0.05 -0.76 0.84 0.59
C 0.01 0.01 -0.02 -2.11 1.02 1.29
O 0.00 0.01 0.02 -2.47 1.92 1.98
O -0.02 0.00 0.00 -2.90 -0.05 1.02
C -0.03 0.01 0.02 -2.22 -0.96 0.14
C -0.18 0.15 -0.06 -0.73 -0.66 0.32
C 1.30 -1.33 1.59 0.15 -1.08 -0.83
C 0.35 -0.29 0.17 -0.08 -0.63 -2.13
C -0.02 0.01 -0.01 0.75 -1.01 -3.17
C -0.17 0.03 0.41 1.82 -1.86 -2.92
Cl 0.00 -0.01 0.04 2.86 -2.33 -4.22
C -0.56 -0.12 2.40 2.07 -2.33 -1.64
C -1.91 3.70 -10.43 1.25 -1.98 -0.48
H 0.01 0.00 0.00 1.48 3.13 1.52
H 0.00 0.00 0.01 0.53 3.06 0.04
H 0.02 -0.01 -0.02 -0.27 3.38 1.60
H 0.01 0.00 -0.01 -0.31 1.46 3.28
H 0.02 0.01 0.00 1.44 1.33 3.06
H 0.00 0.00 0.00 0.43 -0.08 2.79
H 0.00 0.01 -0.02 -0.85 1.37 -0.37
H 0.01 0.01 0.00 -2.50 -1.97 0.42
H 0.01 0.00 0.00 -2.55 -0.76 -0.88
H -0.02 0.01 0.00 -0.39 -1.17 1.22
H -0.01 -0.01 0.07 -0.90 0.04 -2.33
H 0.00 0.01 -0.01 0.57 -0.65 -4.18
H 0.12 -0.04 -0.21 2.90 -2.99 -1.46
H 1.17 -2.15 5.99 1.42 -2.30 0.40

C=C[C@@H](N/C=C\C)OC(F)(F)F

Energy above the relaxed shape: 10.99 eV

22
forces, positions
C 12.72 5.50 -0.71 2.56 -1.11 -1.28
C 0.62 -12.73 -3.76 1.35 -1.27 -1.22
C -3.35 8.09 11.62 0.32 -0.54 -1.17
N -10.18 0.59 -3.79 -0.25 -0.80 0.14
C 0.04 0.60 -5.03 -1.67 -0.06 0.60
C 16.55 -6.49 -1.57 -2.25 0.29 1.80
C -6.08 -0.95 0.50 -1.45 -0.23 3.03
O -2.54 -0.37 -5.39 0.83 0.91 -0.69
C 18.55 -1.51 5.61 0.45 1.77 -1.78
F -0.15 2.26 1.57 1.33 2.82 -1.43
F -13.21 3.49 -1.81 -0.57 2.24 -1.78
F -2.52 -2.89 -2.93 1.18 1.53 -2.87
H -2.08 -0.06 0.65 3.47 -1.74 -1.53
H -2.01 -3.07 0.07 3.09 0.05 -1.21
H 0.12 3.05 1.04 1.10 -2.48 -1.53
H -4.23 0.37 -4.50 -0.38 -0.43 -1.82
H 4.65 -0.85 5.35 0.09 -0.88 0.96
H 1.45 -0.94 3.03 -2.25 0.26 -0.47
H -12.41 3.72 0.43 -3.10 0.51 1.80
H 0.10 1.63 -0.53 -1.90 -1.25 3.37
H 0.73 0.26 0.93 -1.74 0.45 3.81
H 3.22 0.31 -0.77 -0.48 -0.55 3.03

N[C@@H]1N[C@H]1C1CCC1

Energy above the relaxed shape: 1.61 eV

20
forces, positions
N -1.21 2.84 -3.38 3.07 -0.94 0.46
C 5.87 -2.04 0.66 1.64 -0.53 0.66
N 0.13 -4.51 -0.36 0.65 -1.52 0.44
C -3.61 3.17 -5.71 0.85 -0.45 -0.44
C 0.42 -0.60 -1.47 -0.31 0.58 -0.48
C 2.35 -2.70 -4.52 -1.69 0.16 -1.12
C -2.61 1.82 4.15 -2.39 0.93 -0.16
C -0.13 0.61 2.86 -1.11 0.90 0.75
H -1.23 -2.46 1.61 3.61 -0.07 0.05
H 1.34 -0.29 1.85 3.39 -1.25 1.32
H -0.92 2.22 2.85 1.54 0.03 1.48
H -1.03 1.64 1.35 1.14 -2.37 -0.02
H -0.31 0.17 1.32 1.28 -0.65 -1.47
H 0.32 0.12 -0.01 0.00 1.50 -0.98
H -0.34 0.73 0.18 -1.75 -0.95 -1.02
H 0.21 -0.21 1.83 -1.84 0.37 -2.25
H 1.08 -0.11 -0.69 -3.35 0.58 0.34
H 0.46 0.04 -0.28 -2.66 1.95 -0.45
H -0.57 -1.54 -1.28 -0.81 1.83 1.40
H -0.22 1.12 -0.97 -1.10 0.00 1.45

C=CCC[C@@H](O)[C@@H](O)[SiH3]

Energy above the relaxed shape: 5.17 eV

23
forces, positions
C -1.36 -0.98 -0.71 0.47 1.35 -3.08
C 4.75 3.17 -2.32 -0.19 0.19 -2.73
C -5.29 2.12 -0.13 -1.09 0.09 -1.67
C -8.89 -7.85 -0.63 -0.60 -0.56 -0.47
C 15.36 -1.05 3.86 0.12 0.21 0.30
O -6.97 4.54 -1.29 -0.16 1.38 0.70
C -9.93 -1.77 -0.93 1.04 -0.51 1.57
O 4.46 5.99 1.06 1.88 0.29 2.05
Si 1.05 1.17 -1.33 -0.37 -1.10 2.93
H 0.31 0.04 0.31 0.06 2.30 -2.78
H -0.36 -0.12 0.59 1.22 1.36 -3.89
H -0.44 -0.99 0.07 0.32 -0.65 -3.17
H 0.05 0.06 0.59 -1.94 -0.47 -2.09
H 1.33 -2.01 -0.97 -1.59 1.14 -1.34
H 0.38 2.30 0.93 -0.30 -1.66 -0.73
H 1.91 0.29 -1.82 -1.64 -0.79 0.23
H -0.83 -0.30 0.56 1.09 0.37 -0.38
H 2.51 0.85 2.43 0.29 1.85 1.32
H 1.66 -4.00 -2.03 1.43 -1.36 1.25
H 0.46 -0.36 1.20 2.23 0.04 2.87
H 0.42 -1.01 -0.16 -1.19 0.12 3.39
H -0.30 -0.04 0.32 0.49 -1.66 3.99
H -0.27 -0.01 0.39 -1.12 -2.15 2.21